Calculated positions (pm) and forces (nN, ±0.014), distorted molecules. Atoms in the order of the SMILES, hydrogens last

## Nc1ccc(/C=C/C=C/C=C/CF)cc1

Energy above the relaxed shape: 913 zJ

29
positions, forces
N 579.1 -89.9 -229.0 -1.764 -0.703 11.730
C 444.2 -63.7 -196.0 -0.960 1.950 -9.994
C 343.5 -21.6 -314.1 1.612 -2.309 12.402
C 213.3 4.1 -266.5 12.032 -3.424 7.497
C 185.7 -2.8 -124.9 -5.943 -0.062 -2.256
C 38.3 24.3 -99.1 8.671 0.050 -9.578
C -25.8 13.5 4.7 -6.797 -1.112 15.968
C -170.0 36.8 30.7 6.855 -0.725 -4.304
C -226.2 27.8 145.8 -4.426 0.378 3.468
C -367.9 54.5 162.7 9.539 -5.569 10.386
C -426.8 39.2 278.0 -10.752 1.987 -2.185
C -590.1 66.0 293.6 3.055 0.140 1.895
F -598.6 182.0 388.9 -0.311 -3.327 -2.939
C 271.2 -53.6 -28.8 -3.981 3.474 -3.720
C 397.0 -69.4 -73.5 4.136 -3.446 9.285
H 591.8 -99.8 -321.9 2.116 -1.860 -4.906
H 625.1 -147.5 -141.6 -1.637 2.739 -6.338
H 391.9 -23.3 -403.3 0.602 0.398 -4.606
H 155.1 31.6 -335.6 -8.521 3.463 -7.251
H -20.7 48.5 -181.6 -0.790 0.743 -2.914
H 20.8 -6.4 103.2 0.523 -0.309 -0.999
H -214.8 59.1 -59.7 -2.961 1.028 -2.256
H -181.8 1.8 238.3 1.757 -0.497 0.700
H -416.1 91.5 94.9 -8.383 5.903 -12.477
H -401.1 12.6 369.5 3.769 -2.218 5.700
H -634.9 93.4 195.0 0.239 -0.037 1.739
H -645.6 -24.0 346.5 1.913 3.161 -1.831
H 239.5 -58.9 72.1 0.037 -0.412 1.114
H 457.0 -101.8 20.2 0.373 0.598 -3.329

Bond to hydrogen, length, relaxed length, force on H away from its neighbour:
N1–H16 94.3 100.5 5.314
N1–H17 114.3 100.6 -6.883
C3–H18 101.5 108.3 4.328
C4–H19 94.4 108.1 11.565
C6–H20 104.3 108.7 2.925
C7–H21 110.8 108.3 -0.613
C8–H22 103.3 108.5 3.479
C9–H23 105.8 108.6 1.471
C10–H24 91.0 108.7 16.129
C11–H25 98.7 108.5 6.864
C12–H26 111.7 108.9 -1.640
C12–H27 118.2 109.0 -4.123
C14–H28 105.9 108.1 1.071
C15–H29 115.9 108.2 -2.666

## CS[C@H](O)CC(=O)CC=O

Energy above the relaxed shape: 569 zJ

20
positions, forces
C 79.1 -289.2 -162.4 0.043 0.034 -0.043
S -19.3 -149.1 -107.0 -0.070 -0.057 -0.040
C 117.3 -35.4 -64.1 0.149 -0.896 0.588
O 208.0 -90.4 26.9 -0.089 0.148 -0.586
C 54.5 94.4 -13.6 1.465 2.455 -6.735
C -40.4 85.6 83.7 10.516 -10.509 19.285
O 26.3 18.0 209.8 -4.595 4.598 -8.729
C -170.9 109.2 114.8 -6.110 2.427 -2.253
C -191.9 257.5 98.0 -1.544 1.155 -0.092
O -102.6 336.7 81.0 -0.017 -0.301 -0.030
H 131.4 -265.2 -254.7 0.002 -0.022 0.011
H 150.2 -316.6 -84.9 -0.024 0.022 0.005
H 10.6 -371.6 -180.1 -0.012 0.021 -0.002
H 173.4 -16.0 -155.4 -0.049 0.219 0.075
H 168.8 -81.7 114.9 -0.457 0.266 0.355
H -7.6 138.9 -91.2 1.190 0.455 -2.059
H 134.3 164.7 10.8 -0.266 -0.006 0.264
H -216.2 76.8 208.5 1.261 -0.375 0.036
H -223.2 58.1 33.3 -1.402 0.255 -0.157
H -296.8 290.9 102.8 0.005 0.110 0.107

Bond to hydrogen, length, relaxed length, force on H away from its neighbour:
C1–H11 108.8 108.8 -0.013
C1–H12 108.7 108.7 -0.018
C1–H13 108.6 108.6 -0.008
C3–H14 108.9 108.9 -0.049
O4–H15 96.7 96.7 0.532
C5–H16 108.9 108.9 0.975
C5–H17 109.1 109.1 -0.139
C8–H18 109.0 109.0 -0.382
C8–H19 109.5 109.5 0.668
C9–H20 110.2 110.2 0.033